# Geometry (computed, gas phase, Å, at the energy minimum)

20
C6H10O4
H -0.953 -2.194 -0.225
C 0.347 1.760 -0.131
O -2.066 -0.173 0.656
C -0.910 -0.331 1.450
O 1.344 2.574 0.252
H -1.981 0.674 0.204
H 0.845 0.107 -2.578
H 0.948 3.443 0.400
H 1.902 0.364 -0.414
C 0.340 -0.692 0.652
H -0.726 0.563 2.055
H 1.145 -0.863 1.368
H -0.767 -0.013 -1.823
O -0.790 2.157 -0.242
C 0.298 -0.231 -1.701
C 0.109 -1.941 -0.226
H -1.120 -1.148 2.141
O 0.528 -1.615 -1.546
H 0.691 -2.801 0.097
C 0.816 0.360 -0.389
SMILES: O=C(O)[C@@H]1COC[C@@H]1CO

13
C6H6S
C 0.209 -0.658 -0.791
S 2.474 -2.253 -0.630
H -0.080 -0.906 -1.807
C 0.857 -1.736 0.025
H 0.212 -2.610 0.095
H 1.057 -1.381 1.033
H 0.561 2.511 -0.007
H -3.275 2.835 1.888
C -1.404 2.154 0.800
C -0.013 0.547 -0.341
C -0.210 1.761 0.124
H 2.010 -2.786 -1.766
C -2.398 2.522 1.378
SMILES: C#CC=C=CCS

16
C3H10OSi2
H -1.397 -0.777 -3.882
C 0.189 0.385 1.640
H 2.201 2.076 0.805
H -0.511 1.189 1.884
H -1.859 -0.766 0.945
C -1.646 -0.885 -1.183
O -0.026 -0.064 0.300
H 0.012 -0.434 2.344
Si -0.590 -0.547 -2.667
C -1.253 -0.594 0.060
H 2.890 -0.131 1.501
Si 1.969 0.987 1.769
H 2.176 1.483 3.144
H -2.627 -1.332 -1.277
H -0.112 0.849 -2.669
H 0.586 -1.439 -2.714
SMILES: [SiH3]/C=C\OC[SiH3]

30
C9H10N8O3
C -3.770 -0.376 -1.588
O -0.277 1.408 1.067
N 0.947 1.579 -2.930
N 1.844 1.714 -1.029
H -4.435 -0.300 -0.731
C 1.496 0.605 2.345
C -0.860 -2.422 -0.972
H 4.235 2.035 2.871
C 1.419 0.456 -1.197
N 0.866 0.336 -2.378
H -0.198 -3.262 -1.068
N 2.439 1.490 1.860
H -1.048 1.144 0.539
C 0.245 0.226 1.616
H -2.633 -2.846 -2.276
C -2.074 -2.231 -1.593
H 2.199 2.122 -0.175
N -2.535 -1.023 -1.205
C 0.534 -0.864 0.574
N 1.527 2.412 -2.127
C 3.313 1.483 2.811
N -1.694 -0.411 -0.367
O 1.640 -0.504 -0.288
H -3.550 0.617 -1.971
H 0.919 -1.735 1.104
H -4.241 -0.969 -2.365
N 1.781 0.104 3.511
H -0.436 -0.220 2.349
C -0.668 -1.253 -0.220
O 3.013 0.687 3.831
SMILES: Cn1ccc([C@@H](Oc2nnn[nH]2)[C@H](O)c2ncon2)n1

32
C9H15N3O3S2
C -0.829 -3.471 1.614
S -0.264 -1.970 -1.629
C 0.306 0.632 -0.779
H -1.140 -2.803 -1.056
C -2.260 -0.333 1.440
H 0.260 1.695 1.117
C 1.768 0.338 -0.437
O 3.389 -1.066 0.516
H 1.632 -1.643 -0.178
S -1.881 2.190 0.207
C -0.840 -2.310 1.289
N 2.021 -0.822 0.279
H -3.028 -0.636 0.726
O 2.463 2.325 -1.253
N 0.153 1.080 -2.168
H -1.625 1.461 2.458
C -2.294 1.174 1.644
H 3.329 2.721 -1.366
H 3.842 -0.390 -0.014
H -1.614 -0.157 -0.932
H -0.798 -4.495 1.894
N 2.784 1.093 -0.647
H 0.276 -0.207 -3.556
O 0.940 0.237 -3.022
C -0.900 -0.885 0.966
H -3.300 1.483 1.926
H 0.366 2.726 -0.288
C -0.116 1.834 0.104
H -2.504 -0.803 2.394
C -0.673 -0.544 -0.548
H -0.103 -0.418 1.546
H 0.641 1.965 -2.246
SMILES: C#C[C@@H]1CCSC[C@@](NO)(/C(=N\O)NO)[C@H]1S

32
C9H15N3O3S2
C 0.375 1.549 0.990
C 0.957 1.191 -1.355
C -0.370 -0.543 2.832
H 0.673 -0.824 2.714
H -0.602 -0.842 -1.357
S -2.297 0.485 -0.497
H -0.630 -0.623 3.888
C -0.729 -0.436 -0.352
H 2.285 -0.925 -1.305
H -0.127 2.411 0.549
H 0.998 3.084 -3.186
C -2.552 -3.399 -0.570
N 1.604 -0.415 0.408
H 1.382 1.872 1.258
H 3.460 1.610 -2.933
S -0.567 1.224 2.503
C 0.523 0.451 -0.077
O 1.929 -1.417 -0.549
H 0.123 -2.149 0.585
C -1.786 -2.622 -0.058
H -0.896 1.885 -1.723
O 2.516 1.761 -2.854
C -0.858 -1.677 0.569
C -1.295 -1.433 2.016
N 0.026 1.847 -2.140
H -3.226 -4.083 -1.022
H -1.343 -2.413 2.496
H 2.437 0.161 0.495
N 2.208 1.116 -1.640
H -2.284 0.995 0.746
H -2.308 -1.028 2.032
O 0.373 3.188 -2.461
SMILES: C#C[C@@H]1CCSC[C@](NO)(/C(=N/O)NO)[C@@H]1S